Bonds broken and formed (computed, gas phase, 298.15 K, bond dissociation enthalpies in kcal/mol, machine-learned potential, ±0.6 kcal/mol)

NCCOc1cccc(C2CC2)c1 + hydrogen bromide (Br) → NBr + CCOc1cccc(C2CC2)c1
Broken: N-C in NCCOc1cccc(C2CC2)c1 87.2, Br-H in hydrogen bromide (Br) 87.2
Formed: N-Br in NBr 52.1, C-H in CCOc1cccc(C2CC2)c1 102.8
ΔH = 174.4 - 154.9 = 19.5 kcal/mol